# Computed geometry (isolated molecules, Å, at the energy minimum)

## NC[C@]12CCC[C@@H]1CO[C@H](F)SC2, C9H16FNOS

Rotational constants (GHz): 1.113, 0.586, 0.463

29
NC[C@]12CCC[C@@H]1CO[C@H](F)SC2
H 2.398 1.871 -0.523
H -0.935 -1.421 0.893
C -0.202 -1.946 -1.690
F -1.240 2.781 2.440
H -2.306 -1.794 -1.030
H 0.309 0.589 -2.058
H 2.361 0.002 1.027
C 1.285 0.016 1.203
H 0.001 -1.694 -2.729
H 0.097 1.760 -0.765
S 1.005 1.662 1.916
H -1.645 1.468 0.363
O -1.479 0.544 2.221
H -2.838 0.231 0.763
C -1.781 0.486 0.815
N 2.106 1.245 -1.264
C 0.532 -0.257 -0.095
H 2.229 1.759 -2.125
H 1.059 -0.748 1.946
H 1.917 -1.408 -1.324
C -1.429 -1.162 -1.159
H -0.581 1.418 3.734
H -0.378 -3.020 -1.656
C 0.693 0.904 -1.088
C 0.986 -1.553 -0.779
H 1.155 -2.323 -0.023
C -0.668 1.541 2.658
H -1.709 -0.360 -1.843
C -0.941 -0.594 0.173

## NC[C@]12CCC[C@@H]1CO[C@@H](F)SC2, C9H16FNOS

Rotational constants (GHz): 1.010, 0.650, 0.510

29
NC[C@]12CCC[C@@H]1CO[C@@H](F)SC2
H 1.313 1.100 0.960
N 0.122 0.705 2.688
H 1.309 -0.562 1.542
H 0.475 -2.728 1.171
H -2.201 0.804 -0.481
H -1.994 1.195 1.223
C 0.102 2.475 -1.609
C 0.538 -1.920 -0.850
F -0.693 1.905 -2.584
H 1.469 0.054 -2.571
H -0.784 -3.370 0.142
C -0.428 -0.038 0.399
H -0.692 -0.362 -1.686
C 0.137 -0.433 -0.979
C 1.313 0.356 -1.533
H -1.348 -1.329 1.895
O 1.281 1.790 -1.495
C -1.465 1.074 0.277
C -0.223 -2.467 0.376
C 0.682 0.319 1.391
S -0.844 2.730 -0.085
C -1.143 -1.329 0.826
H 0.362 3.481 -1.933
H 0.829 0.631 3.405
H -0.144 1.682 2.659
H 1.616 -2.014 -0.708
H 0.295 -2.466 -1.760
H 2.216 0.110 -0.976
H -2.098 -1.393 0.299

## NC[C@]12CCC[C@H]1O[C@@H](NN)[C@H]2Cc1cc(O)ccc1CO, C16H25N3O3

Rotational constants (GHz): 0.372, 0.213, 0.194

47
NC[C@]12CCC[C@H]1O[C@@H](NN)[C@H]2Cc1cc(O)ccc1CO
C -2.248 -1.788 -0.952
H -0.071 -2.115 -0.829
C -0.765 2.312 -0.930
H -1.059 -1.761 3.066
H 0.021 0.772 3.586
H -2.310 0.696 -2.534
H 4.159 -1.496 -0.814
H -0.753 -0.915 -3.285
H 1.316 -1.733 -2.362
H -0.603 0.795 1.367
N -0.586 3.463 -0.109
H -1.012 5.063 -1.196
H 1.660 -0.847 -3.672
N -1.457 4.544 -0.452
H -0.615 2.633 -1.969
H 1.109 1.277 -1.113
H 2.070 -2.119 3.951
O -2.092 1.789 -0.805
O -1.143 -0.809 3.157
C -0.620 -0.031 -1.335
C -2.071 0.540 -1.473
C 1.227 -0.706 2.585
H 0.762 1.896 1.263
H -3.140 -0.206 0.210
C 1.319 -0.139 1.302
H -2.291 -2.169 -1.975
H -0.789 3.233 0.854
C 3.229 -1.555 0.843
H -2.335 4.175 -0.805
H 3.851 -2.888 2.397
H -0.779 -1.208 0.488
N 1.312 -0.787 -2.723
H -3.998 -0.491 -1.310
C 0.149 1.115 -0.624
C -0.824 -1.364 -0.588
C 0.360 0.953 0.880
O 4.211 -1.997 0.004
C 2.142 -1.688 2.960
C -0.057 -0.266 -2.738
H 0.395 -0.656 4.546
C 0.140 -0.309 3.542
H -2.638 -2.565 -0.296
C 3.145 -2.125 2.104
H -0.037 0.689 -3.269
C 2.329 -0.569 0.449
C -3.016 -0.472 -0.841
H 2.404 -0.170 -0.554

## NC[C@]12CCC[C@@H]1O[C@H](NN)[C@H]2Cc1cc(O)ccc1CO, C16H25N3O3

Rotational constants (GHz): 0.453, 0.194, 0.176

47
NC[C@]12CCC[C@@H]1O[C@H](NN)[C@H]2Cc1cc(O)ccc1CO
H -0.244 0.134 -1.489
H 1.839 -0.427 0.659
C -1.035 0.003 0.516
H -0.480 -1.945 -2.720
H 1.038 3.403 -2.459
H -1.057 -3.345 -1.838
C 1.141 -2.837 -0.701
H 0.851 4.846 -0.496
H 0.993 1.655 -2.297
N -2.035 0.872 -0.016
H 0.257 -1.943 1.444
C -0.979 -2.253 -1.798
H 2.134 1.021 2.317
H -0.595 0.483 1.394
C 1.138 4.003 0.120
C 1.104 2.727 -0.438
O -0.780 2.692 -1.975
C 1.462 1.630 0.361
N -3.069 1.213 0.910
C -0.560 -2.173 0.738
H -2.466 0.394 -0.803
H -1.189 2.190 -1.249
C -0.032 -1.856 -0.654
C 1.440 0.202 -0.140
H -2.817 -1.910 -0.968
H -2.805 -1.834 -2.601
H -0.816 -4.087 1.758
H 1.465 -3.066 -1.716
C 0.629 2.590 -1.860
H 1.541 5.223 1.847
C 1.848 1.851 1.683
H 0.359 -4.901 -0.685
C -0.744 -3.668 0.758
H 2.118 0.088 -0.989
C 1.879 3.131 2.219
C 0.564 -4.103 0.025
O -1.610 -1.261 0.964
H 2.004 -2.454 -0.159
C 0.059 -0.325 -0.549
O 2.271 3.257 3.521
N -2.284 -1.594 -1.768
H -2.733 1.992 1.461
H -1.633 -3.964 0.201
H 2.253 4.185 3.761
C 1.519 4.221 1.436
H -3.230 0.433 1.540
H 1.289 -4.492 0.737

## NC[C@]12CCC[C@H]1OC2, C7H13NO

Rotational constants (GHz): 2.318, 1.563, 1.307

22
NC[C@]12CCC[C@H]1OC2
H 1.296 0.909 1.585
H -0.555 1.926 -2.106
H 1.336 2.112 -0.553
C 0.403 0.869 0.960
H 0.323 -1.807 1.789
H 2.467 -0.118 -0.432
C -0.629 1.443 -1.133
H -2.239 -1.311 0.477
H 0.055 2.943 0.322
O 0.958 -0.278 -1.893
C 0.356 1.983 -0.092
C -0.292 -0.031 -1.208
C 1.589 -0.720 -0.673
C 0.331 -0.428 0.156
H -1.988 -2.081 1.880
N -1.638 -1.338 1.291
H 1.870 -1.774 -0.728
H -0.168 -2.501 0.247
H -1.655 1.549 -0.769
C -0.261 -1.614 0.886
H -1.088 -0.659 -1.615
H -0.472 0.924 1.608

## NC[C@]12CCC[C@@H]1OC2, C7H13NO

Rotational constants (GHz): 2.149, 1.736, 1.252

22
NC[C@]12CCC[C@@H]1OC2
C 0.864 -0.933 0.599
C 1.609 0.796 -0.726
H 1.105 -1.208 -1.544
H -1.862 -1.045 1.696
H 2.580 1.188 -0.429
C 1.630 -0.784 -0.691
N -2.473 0.476 -0.459
O 0.009 -1.940 1.202
C -1.217 -0.244 -0.684
H -0.087 2.132 -0.181
C 0.487 1.322 0.267
C -0.282 0.029 0.493
H 1.531 -0.583 1.401
H 1.420 1.145 -1.738
H -0.446 -0.482 2.662
H -2.327 1.473 -0.548
H 2.645 -1.173 -0.672
H 0.938 1.695 1.185
H -0.733 0.033 -1.627
H -1.439 -1.310 -0.726
C -0.803 -0.808 1.683
H -3.152 0.222 -1.163